**Acidities, computed (gas phase, 298.15 K, ±2 kJ/mol)**

NC(=O)CNS(=O)(=O)CS:

ion formed	atom	deprotonation enthalpy (kJ/mol)
NC(=O)CNS(=O)(=O)C[S-]	S	1363.3
NC(=O)C[N-]S(=O)(=O)CS	N	1382.1
[NH-]C(=O)CNS(=O)(=O)CS	N	1418.3
NC(=O)CNS(=O)(=O)[CH-]S	C	1444.8
NC(=O)[CH-]NS(=O)(=O)CS	C	1468.5

NC(=O)CNS(=O)(=O)Cc1ccccc1:

ion formed	atom	deprotonation enthalpy (kJ/mol)
NC(=O)C[N-]S(=O)(=O)Cc1ccccc1	N	1398.7
[NH-]C(=O)CNS(=O)(=O)Cc1ccccc1	N	1428.1
NC(=O)CNS(=O)(=O)[CH-]c1ccccc1	C	1442.5
NC(=O)[CH-]NS(=O)(=O)Cc1ccccc1	C	1500.4

NC(=O)CS(=O)(=O)NCBr:

ion formed	atom	deprotonation enthalpy (kJ/mol)
[NH-]C(=O)CS(=O)(=O)NCBr	N	1406.3
NC(=O)[CH-]S(=O)(=O)NCBr	C	1408.6

NC(=O)CS(=O)(=O)NCC(=O)O:

ion formed	atom	deprotonation enthalpy (kJ/mol)
NC(=O)CS(=O)(=O)[N-]CC(=O)O	N	1351.6
NC(=O)CS(=O)(=O)NCC(=O)[O-]	O	1353.5
[NH-]C(=O)CS(=O)(=O)NCC(=O)O	N	1379.9
NC(=O)[CH-]S(=O)(=O)NCC(=O)O	C	1394.6
NC(=O)CS(=O)(=O)N[CH-]C(=O)O	C	1426.5

NC(=O)CS(=O)(=O)NCC1CC1:

ion formed	atom	deprotonation enthalpy (kJ/mol)
NC(=O)CS(=O)(=O)[N-]CC1CC1	N	1411.4
[NH-]C(=O)CS(=O)(=O)NCC1CC1	N	1434.8
NC(=O)[CH-]S(=O)(=O)NCC1CC1	C	1435.7

NC(=O)CS(=O)(=O)NCCO:

ion formed	atom	deprotonation enthalpy (kJ/mol)
NC(=O)CS(=O)(=O)[N-]CCO	N	1396.9
[NH-]C(=O)CS(=O)(=O)NCCO	N	1423.5
NC(=O)[CH-]S(=O)(=O)NCCO	C	1431.0

NC(=O)CS(=O)(=O)NCCl:

ion formed	atom	deprotonation enthalpy (kJ/mol)
[NH-]C(=O)CS(=O)(=O)NCCl	N	1408.7
NC(=O)[CH-]S(=O)(=O)NCCl	C	1425.8

NC(=O)CS(=O)(=O)NCc1ccccc1:

ion formed	atom	deprotonation enthalpy (kJ/mol)
NC(=O)CS(=O)(=O)[N-]Cc1ccccc1	N	1400.9
[NH-]C(=O)CS(=O)(=O)NCc1ccccc1	N	1424.1
NC(=O)[CH-]S(=O)(=O)NCc1ccccc1	C	1432.6